Computed electron affinities of radicals (gas phase, 298.15 K, ±2 kJ/mol):

{"radical": "[CH2]C(=O)C(C)(C)CC=C", "anion": "C=CCC(C)(C)C([CH2-])=O", "electron_affinity_kj_per_mol": 198.5}